Computed conformers of C[Si](C)(C)CC(=O)OCS (gas phase, atoms numbered as in the SMILES, hydrogens last, ±0.1 kcal/mol)

conformer: shape | energy above the lowest (kcal/mol)
1: C1-Si2-C5-C6 -58°; Si2-C5-C6-O7 -86°; C5-C6-O8-C9 -175°; C6-O8-C9-S10 77°; O8-C9-S10-H24 -80° | 0.00
2: C1-Si2-C5-C6 -53°; Si2-C5-C6-O7 89°; C5-C6-O8-C9 174°; C6-O8-C9-S10 -77°; O8-C9-S10-H24 79° | 0.01
3: C1-Si2-C5-C6 164°; Si2-C5-C6-O7 78°; C5-C6-O8-C9 177°; C6-O8-C9-S10 78°; O8-C9-S10-H24 -78° | 0.82
4: C1-Si2-C5-C6 -177°; Si2-C5-C6-O7 88°; C5-C6-O8-C9 178°; C6-O8-C9-S10 78°; O8-C9-S10-H24 -78° | 0.83
5: C1-Si2-C5-C6 -64°; Si2-C5-C6-O7 85°; C5-C6-O8-C9 176°; C6-O8-C9-S10 -179°; O8-C9-S10-H24 74° | 2.97